# Calculated electron affinities of radicals (gas phase, 298.15 K, from a machine-learned potential, ±0.6 kcal/mol)

radical	anion	electron affinity (kcal/mol)
[CH2]S(=O)(=O)c1ccc(C(=O)O)cc1	[CH2-]S(=O)(=O)c1ccc(C(=O)O)cc1	61.3
CS(=O)(=O)c1ccc(C([O])=O)cc1	CS(=O)(=O)c1ccc(C(=O)[O-])cc1	94.1